Calculated positions (Å), displacements from the relaxed shape (Å), forces (eV/Å, ±0.009) and work on the way back, half of force times distance (eV), distorted molecules. Atoms in the order of the SMILES, hydrogens last

CP(C)[C@H](F)CBr

atom,x (Å),y (Å),z (Å),dx (Å),dy (Å),dz (Å),Fx (eV/Å),Fy (eV/Å),Fz (eV/Å),work (eV)
C1,-0.08,-2.16,-0.66,0.01,-0.11,0.04,-3.32,2.37,-2.34,0.19
P2,0.87,-0.51,-0.24,0.00,0.03,0.08,-0.28,-2.57,-1.31,0.09
C3,0.35,0.54,-1.66,0.07,-0.01,0.01,-6.53,4.27,8.00,0.21
C4,-0.21,0.02,1.16,-0.02,-0.08,0.09,-1.90,-1.54,-1.75,0.00
F5,-1.66,0.10,0.90,-0.13,-0.09,0.20,2.34,-0.16,0.14,0.13
C6,0.33,1.36,1.33,0.05,-0.10,-0.20,0.40,2.43,5.28,0.64
Br7,-0.71,1.83,3.23,-0.07,-0.21,0.09,0.63,0.27,-0.86,0.09
H8,-0.07,-2.88,0.14,-0.09,-0.11,0.03,-0.10,0.02,0.34,-0.01
H9,-1.37,-1.71,-0.92,-0.22,0.12,-0.08,3.75,-1.52,1.13,0.55
H10,0.14,-2.68,-1.64,-0.17,-0.18,-0.04,0.33,0.88,1.20,0.13
H11,0.71,0.24,-2.47,0.05,0.09,0.14,3.18,-2.99,-7.46,0.58
H12,-0.87,0.53,-1.66,-0.07,-0.07,0.05,2.95,-0.11,-0.33,0.11
H13,0.61,1.64,-1.54,-0.08,0.08,0.02,-0.04,-1.42,0.11,0.05
H14,-0.09,-0.83,1.93,0.04,-0.21,0.04,0.03,1.92,-0.58,0.21
H15,0.00,2.31,0.80,-0.09,0.09,0.02,0.44,-1.80,0.07,0.10
H16,1.38,1.40,1.85,0.04,-0.03,0.07,-1.89,-0.07,-1.65,0.09

Sum of the work: 3.17 eV. Energy above the relaxed shape: 3.41 eV

F/C=C\[C@H]1C[C@@H]1OC(F)(F)F

atom,x (Å),y (Å),z (Å),dx (Å),dy (Å),dz (Å),Fx (eV/Å),Fy (eV/Å),Fz (eV/Å),work (eV)
F1,0.32,2.08,-1.48,-0.01,-0.10,0.15,2.26,0.73,-1.22,0.14
C2,-0.87,2.27,-1.06,0.04,0.11,0.04,-7.14,-4.95,3.80,0.34
C3,-1.60,1.04,-0.45,-0.18,-0.03,0.10,5.49,5.28,-3.76,0.76
C4,-0.78,-0.25,-0.41,0.00,0.00,-0.01,-8.55,1.17,3.74,0.02
C5,0.03,-0.76,-1.41,-0.14,0.07,0.02,-2.18,-8.54,9.17,0.05
C6,0.56,-0.19,-0.09,-0.13,0.20,0.02,4.06,-5.61,-0.16,0.83
O7,1.30,-1.58,0.61,0.21,-0.15,-0.14,-3.29,4.77,3.44,0.94
C8,1.08,-1.16,1.99,0.02,-0.03,-0.07,1.39,-3.45,0.00,-0.07
F9,-0.13,-0.93,2.49,0.04,-0.08,-0.01,-1.18,-1.09,-1.18,-0.03
F10,1.57,-2.25,2.77,0.06,-0.08,0.04,-0.45,2.21,-1.36,0.13
F11,1.66,-0.03,2.33,-0.17,0.05,-0.02,1.85,0.13,-0.39,0.15
H12,-1.50,3.19,-1.19,-0.09,0.07,0.00,1.62,-0.56,-0.21,0.09
H13,-2.56,1.31,-0.10,-0.13,0.12,0.06,-0.86,-0.57,0.49,-0.04
H14,-1.47,-0.95,0.18,-0.08,0.04,0.08,1.43,0.31,-0.86,0.09
H15,0.16,-1.84,-1.72,0.05,0.05,-0.13,-0.58,0.72,1.83,0.12
H16,0.39,-0.42,-2.11,-0.04,-0.19,0.18,5.53,8.26,-13.12,2.08
H17,1.24,0.57,0.12,-0.06,0.07,0.17,0.61,1.18,-0.19,-0.01

Sum of the work: 5.60 eV. Energy above the relaxed shape: 5.84 eV